**Vibrations, computed (isolated molecules, harmonic)**

**NNc1c[nH]c(Nc2coc(/N=N/[C@]34CCC[C@H]3OCN4)c2)c1, C14H19N7O2**

Frequencies (harmonic, cm-1): 11, 18, 26, 37, 49, 57, 84, 112, 123, 183, 192, 205, 239, 249, 257, 282, 312, 316, 361, 376, 386, 397, 426, 444, 450, 477, 534, 545, 585, 601, 609, 623, 636, 650, 652, 675, 685, 698, 718, 762, 772, 789, 813, 822, 834, 836, 865, 875, 898, 931, 945, 961, 982, 986, 998, 1005, 1018, 1025, 1037, 1053, 1090, 1122, 1126, 1141, 1148, 1164, 1166, 1190, 1193, 1212, 1219, 1242, 1245, 1248, 1277, 1284, 1304, 1323, 1332, 1338, 1344, 1350, 1357, 1370, 1385, 1398, 1418, 1457, 1460, 1477, 1487, 1504, 1510, 1517, 1527, 1550, 1566, 1572, 1644, 1659, 1689, 2952, 3039, 3050, 3056, 3066, 3113, 3115, 3120, 3126, 3249, 3274, 3279, 3286, 3426, 3509, 3555, 3580, 3608, 3689
Zero-point energy: 904 kJ/mol
Entropy at 298.15 K (vibrations below 60 cm^-1 counted as 60): 620.5 J/(mol K)
Rotational constants (GHz): 0.391, 0.114, 0.096

**NNc1c[nH]c2cc(OC[C@H]3CCCCCCN3)ccc12, C16H24N4O**

Frequencies (harmonic, cm-1): 16, 31, 38, 62, 78, 119, 145, 162, 182, 192, 216, 223, 237, 258, 273, 298, 306, 314, 338, 358, 379, 422, 450, 454, 466, 478, 530, 556, 568, 587, 606, 627, 640, 670, 723, 742, 752, 762, 786, 810, 815, 818, 825, 831, 844, 846, 891, 899, 944, 954, 956, 962, 986, 1014, 1053, 1055, 1072, 1077, 1086, 1102, 1130, 1137, 1144, 1171, 1185, 1195, 1195, 1199, 1232, 1262, 1267, 1290, 1292, 1303, 1306, 1320, 1321, 1328, 1333, 1354, 1363, 1372, 1382, 1393, 1396, 1400, 1406, 1414, 1426, 1430, 1478, 1486, 1492, 1493, 1500, 1501, 1506, 1518, 1521, 1524, 1546, 1613, 1647, 1675, 1687, 2949, 2951, 3005, 3020, 3030, 3038, 3042, 3045, 3056, 3058, 3076, 3078, 3084, 3092, 3110, 3183, 3208, 3213, 3270, 3422, 3531, 3552, 3569, 3704
Zero-point energy: 1037 kJ/mol
Entropy at 298.15 K (vibrations below 60 cm^-1 counted as 60): 590.9 J/(mol K)
Rotational constants (GHz): 0.841, 0.114, 0.114

**NNc1c[nH]cn1, C3H6N4**

Frequencies (harmonic, cm-1): 115, 218, 284, 388, 470, 490, 623, 652, 658, 734, 809, 834, 939, 946, 1008, 1087, 1148, 1181, 1251, 1306, 1336, 1352, 1476, 1501, 1542, 1635, 1690, 3266, 3293, 3433, 3558, 3590, 3689
Zero-point energy: 278 kJ/mol
Entropy at 298.15 K (vibrations below 60 cm^-1 counted as 60): 326.9 J/(mol K)
Rotational constants (GHz): 7.602, 2.048, 1.642

**NNc1c[nH]nc1S(N)(=O)=O, C3H7N5O2S**

Frequencies (harmonic, cm-1): 35, 109, 136, 146, 211, 251, 269, 309, 335, 356, 409, 456, 503, 535, 565, 601, 648, 677, 702, 711, 782, 806, 889, 955, 994, 1075, 1093, 1104, 1172, 1198, 1249, 1321, 1345, 1386, 1398, 1423, 1494, 1564, 1600, 1626, 1691, 3297, 3468, 3529, 3534, 3587, 3641, 3682
Zero-point energy: 352 kJ/mol
Entropy at 298.15 K (vibrations below 60 cm^-1 counted as 60): 421.4 J/(mol K)
Rotational constants (GHz): 1.557, 0.823, 0.608

**NNc1cc(Br)ccc1S, C6H7BrN2S**

Frequencies (harmonic, cm-1): 84, 120, 149, 180, 209, 241, 264, 301, 334, 364, 448, 473, 507, 585, 608, 669, 723, 747, 813, 863, 888, 936, 958, 964, 1072, 1109, 1143, 1186, 1281, 1300, 1311, 1334, 1439, 1468, 1530, 1611, 1630, 1690, 2671, 3196, 3216, 3223, 3451, 3559, 3568
Zero-point energy: 325 kJ/mol
Entropy at 298.15 K (vibrations below 60 cm^-1 counted as 60): 419.1 J/(mol K)
Rotational constants (GHz): 1.546, 0.406, 0.323

**NNc1cc(C(=O)c2ccccc2)ccc1C(=O)N[C@H]1CCCO1, C18H19N3O3**

Frequencies (harmonic, cm-1): 16, 28, 34, 43, 48, 70, 83, 93, 108, 114, 148, 167, 195, 209, 227, 260, 266, 280, 313, 327, 369, 411, 413, 427, 448, 465, 487, 530, 532, 573, 591, 594, 624, 644, 670, 683, 706, 714, 715, 730, 740, 789, 813, 848, 856, 867, 872, 887, 900, 927, 928, 948, 951, 956, 973, 978, 998, 1009, 1013, 1018, 1041, 1050, 1085, 1102, 1112, 1121, 1137, 1161, 1170, 1175, 1186, 1198, 1217, 1232, 1256, 1271, 1274, 1287, 1320, 1322, 1327, 1328, 1346, 1348, 1356, 1367, 1384, 1401, 1454, 1478, 1483, 1489, 1503, 1525, 1527, 1528, 1550, 1622, 1627, 1648, 1650, 1689, 1698, 1714, 3015, 3070, 3076, 3090, 3124, 3132, 3149, 3182, 3186, 3192, 3200, 3208, 3212, 3218, 3227, 3479, 3511, 3577, 3632
Zero-point energy: 920 kJ/mol
Entropy at 298.15 K (vibrations below 60 cm^-1 counted as 60): 640.3 J/(mol K)
Rotational constants (GHz): 0.630, 0.092, 0.085